**Proton affinities, calculated (gas phase, 298.15 K, from a machine-learned potential, ±2 kJ/mol)**

**CC(C)(C)c1ccc(S(C)(=O)=O)cc1**

ion formed: atom | proton affinity (kJ/mol)
- CC(C)(C)c1ccc(S(C)(=O)=[OH+])cc1: O | 841.2

**CC(C)c1ccc(CC(=O)O)cc1**

- CC(C)c1ccc(CC(O)=[OH+])cc1: O | 840.6

**CC(C)c1ccc(CO)cc1**

- CC(C)c1ccc(C[OH2+])cc1: O | 812.4